# Enthalpies of isomers of C17H25N3O2 (computed, gas phase, 298.15 K, machine-learned potential, ±0.3 kcal/mol)

isomer                                                   ΔH relative to the lowest isomer listed (kcal/mol)
CN[C@@]12CCC[C@@H]([C@H](O)c3ccc(/C=N\O)cc3)[C@H]1NCC2   6.6
CN[C@@]12CCC[C@H]([C@@H](O)c3ccc(/C=N\O)cc3)[C@H]1NCC2   4.4
CN[C@@]12CCC[C@@H]([C@H](O)c3ccc(/C=N\O)cc3)[C@@H]1NCC2  3.5
CN[C@@]12CCC[C@H]([C@@H](O)c3ccc(/C=N\O)cc3)[C@@H]1NCC2  0.0